Isomers (computed, isolated molecules, 298.15 K)

**C6H7F3O2S (±0.5 kcal/mol)**

{"isomer": "CS(=O)(=O)CC#CCC(F)(F)F", "relative_enthalpy_kcal_per_mol": 49.0}
{"isomer": "FC(F)(F)CC(=S)OC[C@@H]1CO1", "relative_enthalpy_kcal_per_mol": 45.7}
{"isomer": "CS[C@@H]1C[C@@H](C(F)(F)F)OC1=O", "relative_enthalpy_kcal_per_mol": 0.9}
{"isomer": "CSC(=O)CCC(=O)C(F)(F)F", "relative_enthalpy_kcal_per_mol": 8.8}
{"isomer": "CC(=O)[C@@H]1SC[C@H]1OC(F)(F)F", "relative_enthalpy_kcal_per_mol": 19.9}
{"isomer": "CS/C(O)=C/C(=O)CC(F)(F)F", "relative_enthalpy_kcal_per_mol": 6.7}
{"isomer": "CS[C@@H]1C[C@@H](C(F)(F)F)C(=O)O1", "relative_enthalpy_kcal_per_mol": 0.0}

**C12H22O2S (±0.2 kcal/mol)**

{"isomer": "CS(=O)(=O)[C@@H]1CC[C@H]2CCCCC[C@H]2C1", "relative_enthalpy_kcal_per_mol": 3.0}
{"isomer": "CS(=O)(=O)[C@@H]1CC[C@@H]2CCCCC[C@@H]2C1", "relative_enthalpy_kcal_per_mol": 1.2}
{"isomer": "CS(=O)(=O)[C@@H]1CC[C@@H]2CCCCC[C@H]2C1", "relative_enthalpy_kcal_per_mol": 1.9}
{"isomer": "CS(=O)(=O)[C@@H]1CC[C@H]2CCCCC[C@@H]2C1", "relative_enthalpy_kcal_per_mol": 0.0}

**C6H8F3NO4 (±0.6 kcal/mol)**

{"isomer": "CC(=O)OCOC(=O)[C@@H](N)C(F)(F)F", "relative_enthalpy_kcal_per_mol": 11.2}
{"isomer": "CC(=O)OCOC(=O)NCC(F)(F)F", "relative_enthalpy_kcal_per_mol": 0.1}
{"isomer": "CC(=O)NCOC(=O)COC(F)(F)F", "relative_enthalpy_kcal_per_mol": 9.0}
{"isomer": "CC(=O)OCNC(=O)OCC(F)(F)F", "relative_enthalpy_kcal_per_mol": 0.0}
{"isomer": "CC(=O)N[C@@H](O)C(=O)OCC(F)(F)F", "relative_enthalpy_kcal_per_mol": 8.0}
{"isomer": "COC(=O)CN(C=O)COC(F)(F)F", "relative_enthalpy_kcal_per_mol": 18.3}
{"isomer": "CC(=O)CN[C@@H](OC(F)(F)F)C(=O)O", "relative_enthalpy_kcal_per_mol": 17.1}
{"isomer": "COC/C=N\\OC(=O)COC(F)(F)F", "relative_enthalpy_kcal_per_mol": 77.3}

**C7H12O3S (±0.2 kcal/mol)**

{"isomer": "C[S@@](=O)/C=C\\C(=O)CCCO", "relative_enthalpy_kcal_per_mol": 2.0}
{"isomer": "C[S@@](=O)/C=C/C(=O)CCCO", "relative_enthalpy_kcal_per_mol": 0.0}

**C11H12ClNO (±0.2 kcal/mol)**

{"isomer": "C=C[C@@H](OC/C=C/Cl)c1ccncc1", "relative_enthalpy_kcal_per_mol": 0.9}
{"isomer": "C=C[C@@H](OC/C=C\\Cl)c1ccncc1", "relative_enthalpy_kcal_per_mol": 0.0}

**C3H5BrF2 (±0.3 kcal/mol)**

{"isomer": "C[C@@H](Br)C(F)F", "relative_enthalpy_kcal_per_mol": 0.1}
{"isomer": "FC(F)CCBr", "relative_enthalpy_kcal_per_mol": 0.0}

**C10H9ClO2 (±0.2 kcal/mol)**

{"isomer": "C/C(=C\\c1ccc(Cl)cc1)C(=O)O", "relative_enthalpy_kcal_per_mol": 0.0}
{"isomer": "C/C(=C/c1ccc(Cl)cc1)C(=O)O", "relative_enthalpy_kcal_per_mol": 3.6}

**C13H18N5O2P (±0.9 kcal/mol)**

{"isomer": "CCc1ncc(O)nc1/C=C(\\NO)c1cnn(P(C)C)c1", "relative_enthalpy_kcal_per_mol": 16.2}
{"isomer": "CC[P@@](C)NCc1cnc(O[C@H](O)c2ccccn2)nn1", "relative_enthalpy_kcal_per_mol": 0.0}